## Bond lengths and angles, calculated (gas phase, atoms numbered as in the SMILES, hydrogens last)

### N=C(CC1CCC1)OCc1ccc(N)cc1

bond: length (Å)
N1=C2: 1.270
C2-C3: 1.505
C3-C4: 1.510
C4-C5: 1.548
C5-C6: 1.544
C6-C7: 1.544
C2-O8: 1.346
O8-C9: 1.440
C9-C10: 1.493
C10:C11: 1.394
C11:C12: 1.386
C12:C13: 1.397
C13-N14: 1.397
C13:C15: 1.395
C15:C16: 1.389
C7-C4: 1.546
C16:C10: 1.392

angle: value (degrees)
N1-C2-C3: 128.8
N1-C2-O8: 121.1
C3-C2-O8: 110.1
C2-C3-C4: 114.6
C3-C4-C5: 119.0
C3-C4-C7: 117.7
C5-C4-C7: 88.0
C4-C5-C6: 88.4
C5-C6-C7: 88.2
C6-C7-C4: 88.4
C2-O8-C9: 115.5
O8-C9-C10: 107.8
C9-C10-C11: 120.6
C9-C10-C16: 121.2

### N=C(C[C@H]1CO1)OC[N+](=O)[O-]

bond: length (Å)
N1=C2: 1.260
C2-C3: 1.501
C3-C4: 1.510
C4-C5: 1.460
C5-O6: 1.440
C2-O7: 1.373
O7-C8: 1.380
C8-N9: 1.516
N9=O10: 1.215
N9-O11: 1.218
O6-C4: 1.426

angle: value (degrees)
N1-C2-C3: 129.3
N1-C2-O7: 120.2
C3-C2-O7: 110.5
C2-C3-C4: 113.7
C3-C4-C5: 123.4
C3-C4-O6: 117.0
C5-C4-O6: 59.8
C4-C5-O6: 58.9
C5-O6-C4: 61.2
C2-O7-C8: 115.1
O7-C8-N9: 111.3
C8-N9-O10: 119.1
C8-N9-O11: 114.4
O10-N9-O11: 126.5

### N=C(C[C@H]1CO1)OCc1ccc(N)cc1

bond: length (Å)
N1=C2: 1.268
C2-C3: 1.502
C3-C4: 1.511
C4-C5: 1.462
C5-O6: 1.436
C2-O7: 1.349
O7-C8: 1.444
C8-C9: 1.498
C9:C10: 1.395
C10:C11: 1.387
C11:C12: 1.398
C12-N13: 1.396
C12:C14: 1.396
C14:C15: 1.388
O6-C4: 1.425
C15:C9: 1.393

angle: value (degrees)
N1-C2-C3: 127.4
N1-C2-O7: 122.0
C3-C2-O7: 110.5
C2-C3-C4: 112.1
C3-C4-C5: 123.4
C3-C4-O6: 116.3
C5-C4-O6: 59.6
C4-C5-O6: 58.9
C5-O6-C4: 61.5
C2-O7-C8: 116.1
O7-C8-C9: 110.6
C8-C9-C10: 120.1
C8-C9-C15: 121.5
C10-C9-C15: 118.3

### N=C(CC=O)OCS

bond: length (Å)
N1=C2: 1.264
C2-C3: 1.503
C3-C4: 1.503
C4=O5: 1.207
C2-O6: 1.354
O6-C7: 1.424
C7-S8: 1.800

angle: value (degrees)
N1-C2-C3: 129.8
N1-C2-O6: 121.9
C3-C2-O6: 108.4
C2-C3-C4: 118.2
C3-C4-O5: 126.2
C2-O6-C7: 115.4
O6-C7-S8: 114.1

### N=C(CC=O)OCc1ccccc1

bond: length (Å)
N1=C2: 1.268
C2-C3: 1.503
C3-C4: 1.514
C4=O5: 1.205
C2-O6: 1.346
O6-C7: 1.444
C7-C8: 1.500
C8:C9: 1.395
C9:C10: 1.389
C10:C11: 1.392
C11:C12: 1.390
C12:C13: 1.391
C13:C8: 1.393

angle: value (degrees)
N1-C2-C3: 127.9
N1-C2-O6: 122.3
C3-C2-O6: 109.7
C2-C3-C4: 110.8
C3-C4-O5: 123.0
C2-O6-C7: 116.6
O6-C7-C8: 110.9
C7-C8-C9: 119.6
C7-C8-C13: 121.1
C9-C8-C13: 119.3
C8-C9-C10: 120.5
C9-C10-C11: 119.9
C10-C11-C12: 119.9
C11-C12-C13: 120.2

### N=C(CC=O)OCc1cccs1

bond: length (Å)
N1=C2: 1.264
C2-C3: 1.505
C3-C4: 1.503
C4=O5: 1.207
C2-O6: 1.353
O6-C7: 1.440
C7-C8: 1.491
C8:C9: 1.368
C9:C10: 1.420
C10:C11: 1.367
C11:S12: 1.709
S12:C8: 1.721

angle: value (degrees)
N1-C2-C3: 129.6
N1-C2-O6: 122.5
C3-C2-O6: 108.0
C2-C3-C4: 118.4
C3-C4-O5: 126.4
C2-O6-C7: 116.0
O6-C7-C8: 112.2
C7-C8-C9: 128.0
C7-C8-S12: 121.0
C9-C8-S12: 110.9
C8-C9-C10: 112.8
C9-C10-C11: 112.4
C10-C11-S12: 111.6
C11-S12-C8: 92.2